Calculated conformers (gas phase, atoms numbered as in the SMILES, hydrogens last, ±0.1 kcal/mol)

**COC(=O)[C@H]1NC[C@@](S)(NN)C[C@]1(C(F)(F)P(C)C)[Si](C)(C)C**

{"conformer": "1", "shape": "C1-O2-C3-O4 -6°; O2-C3-C5-N6 174°; C7-C8-S9-H31 -69°; C7-C8-N10-N11 168°; C8-N10-N11-H33 141°; C3 on C5 equatorial; S9 on C8 equatorial; N10 on C8 axial; C14 on C13 axial; Si20 on C13 equatorial", "relative_energy_kcal_per_mol": 0.00}
{"conformer": "2", "shape": "C1-O2-C3-O4 5°; O2-C3-C5-N6 -18°; C7-C8-S9-H31 -41°; C7-C8-N10-N11 -59°; C8-N10-N11-H33 85°; C3 on C5 equatorial; S9 on C8 equatorial; N10 on C8 axial; C14 on C13 axial; Si20 on C13 equatorial", "relative_energy_kcal_per_mol": 2.90}
{"conformer": "3", "shape": "C1-O2-C3-O4 4°; O2-C3-C5-N6 -18°; C7-C8-S9-H31 162°; C7-C8-N10-N11 178°; C8-N10-N11-H33 -88°; C3 on C5 equatorial; S9 on C8 equatorial; N10 on C8 axial; C14 on C13 axial; Si20 on C13 equatorial", "relative_energy_kcal_per_mol": 3.34}
{"conformer": "4", "shape": "C1-O2-C3-O4 4°; O2-C3-C5-N6 -4°; C7-C8-S9-H31 164°; C7-C8-N10-N11 174°; C8-N10-N11-H33 -98°; C3 on C5 equatorial; S9 on C8 equatorial; N10 on C8 axial; C14 on C13 axial; Si20 on C13 equatorial", "relative_energy_kcal_per_mol": 3.86}
{"conformer": "5", "shape": "C1-O2-C3-O4 -7°; O2-C3-C5-N6 171°; C7-C8-S9-H31 -42°; C7-C8-N10-N11 -55°; C8-N10-N11-H33 87°; C3 on C5 equatorial; S9 on C8 equatorial; N10 on C8 axial; C14 on C13 axial; Si20 on C13 equatorial", "relative_energy_kcal_per_mol": 4.77}

**COC(=O)[C@H]1NC[C@@](S)(NN)C[C@@]1(C(F)(F)P(C)C)[Si](C)(C)C**

{"conformer": "1", "shape": "C1-O2-C3-O4 -6°; O2-C3-C5-N6 131°; C7-C8-S9-H31 61°; C7-C8-N10-N11 -165°; C8-N10-N11-H33 33°; C3 on C5 equatorial; S9 on C8 equatorial; N10 on C8 axial; C14 on C13 equatorial; Si20 on C13 axial", "relative_energy_kcal_per_mol": 0.00}
{"conformer": "2", "shape": "C1-O2-C3-O4 -2°; O2-C3-C5-N6 103°; C7-C8-S9-H31 -48°; C7-C8-N10-N11 -41°; C8-N10-N11-H33 -149°; C3 on C5 equatorial; S9 on C8 equatorial; N10 on C8 axial; C14 on C13 equatorial; Si20 on C13 axial", "relative_energy_kcal_per_mol": 0.99}
{"conformer": "3", "shape": "C1-O2-C3-O4 -4°; O2-C3-C5-N6 119°; C7-C8-S9-H31 -151°; C7-C8-N10-N11 -161°; C8-N10-N11-H33 40°; C3 on C5 equatorial; S9 on C8 equatorial; N10 on C8 axial; C14 on C13 equatorial; Si20 on C13 axial", "relative_energy_kcal_per_mol": 2.21}
{"conformer": "4", "shape": "C1-O2-C3-O4 -2°; O2-C3-C5-N6 107°; C7-C8-S9-H31 -115°; C7-C8-N10-N11 176°; C8-N10-N11-H33 79°", "relative_energy_kcal_per_mol": 4.21}
{"conformer": "5", "shape": "C1-O2-C3-O4 1°; O2-C3-C5-N6 61°; C7-C8-S9-H31 -177°; C7-C8-N10-N11 -53°; C8-N10-N11-H33 -65°; C3 on C5 equatorial; S9 on C8 equatorial; N10 on C8 axial; C14 on C13 equatorial; Si20 on C13 axial", "relative_energy_kcal_per_mol": 4.43}

**COC(=O)[C@H]1NC[C@]2(C(F)(F)F)CCCCN[C@@H]2N1**

{"conformer": "1", "shape": "C1-O2-C3-O4 -2°; O2-C3-C5-N6 170°; C7-C8-C9-F10 -63°; C3 on C5 equatorial; C9 on C8 axial; C13 on C8 equatorial; N17 on C18 axial", "relative_energy_kcal_per_mol": 0.00}
{"conformer": "2", "shape": "C1-O2-C3-O4 1°; O2-C3-C5-N6 -15°; C7-C8-C9-F10 58°; C3 on C5 equatorial; C9 on C8 axial; C13 on C8 equatorial; N17 on C18 axial", "relative_energy_kcal_per_mol": 0.53}
{"conformer": "3", "shape": "C1-O2-C3-O4 -2°; O2-C3-C5-N6 152°; C7-C8-C9-F10 49°; hydrogen bond N6-H···O4 2.23 Å", "relative_energy_kcal_per_mol": 1.18}
{"conformer": "4", "shape": "C1-O2-C3-O4 0°; O2-C3-C5-N6 173°; C7-C8-C9-F10 -70°; hydrogen bond N6-H···O4 2.17 Å", "relative_energy_kcal_per_mol": 1.55}

**COC(=O)[C@H]1NC[C@@]2(C(F)(F)F)CCCCN[C@H]2N1**

{"conformer": "1", "shape": "C1-O2-C3-O4 -1°; O2-C3-C5-N6 168°; C7-C8-C9-F10 -54°; C3 on C5 equatorial; C9 on C8 equatorial; C13 on C8 axial; N17 on C18 equatorial", "relative_energy_kcal_per_mol": 0.00}
{"conformer": "2", "shape": "C1-O2-C3-O4 0°; O2-C3-C5-N6 -18°; C7-C8-C9-F10 -54°; C3 on C5 equatorial; C9 on C8 equatorial; C13 on C8 axial; N17 on C18 equatorial", "relative_energy_kcal_per_mol": 0.80}
{"conformer": "3", "shape": "C1-O2-C3-O4 3°; O2-C3-C5-N6 88°; C7-C8-C9-F10 -50°", "relative_energy_kcal_per_mol": 0.83}
{"conformer": "4", "shape": "C1-O2-C3-O4 -5°; O2-C3-C5-N6 173°; C7-C8-C9-F10 57°; C3 on C5 axial; C9 on C8 axial; C13 on C8 equatorial; N17 on C18 axial", "relative_energy_kcal_per_mol": 2.88}
{"conformer": "5", "shape": "C1-O2-C3-O4 0°; O2-C3-C5-N6 40°; C7-C8-C9-F10 -62°; hydrogen bond N17-H···O4 2.28 Å", "relative_energy_kcal_per_mol": 4.36}

**COC(=O)[C@H]1NCC[C@@](O)(OC(C)C)[C@]1(O)F**

{"conformer": "1", "shape": "C1-O2-C3-O4 -3°; O2-C3-C5-N6 155°; C8-C9-O10-H27 -157°; C8-C9-O11-C12 -154°; C9-O11-C12-C13 -142°; C3 on C5 equatorial; O10 on C9 axial; O11 on C9 equatorial; O16 on C15 axial; F17 on C15 equatorial; hydrogen bond O16-H···O11 2.02 Å", "relative_energy_kcal_per_mol": 0.00}
{"conformer": "2", "shape": "C1-O2-C3-O4 3°; O2-C3-C5-N6 10°; C8-C9-O10-H27 -162°; C8-C9-O11-C12 -74°; C9-O11-C12-C13 129°; C3 on C5 axial; O10 on C9 equatorial; O11 on C9 axial; O16 on C15 equatorial; F17 on C15 axial; hydrogen bond O10-H···O16 2.26 Å; hydrogen bond O16-H···O4 1.85 Å", "relative_energy_kcal_per_mol": 0.13}
{"conformer": "3", "shape": "C1-O2-C3-O4 -3°; O2-C3-C5-N6 154°; C8-C9-O10-H27 31°; C8-C9-O11-C12 -75°; C9-O11-C12-C13 -103°; C3 on C5 equatorial; O10 on C9 axial; O11 on C9 equatorial; O16 on C15 axial; F17 on C15 equatorial; hydrogen bond O16-H···O11 2.07 Å", "relative_energy_kcal_per_mol": 4.47}
{"conformer": "4", "shape": "C1-O2-C3-O4 -4°; O2-C3-C5-N6 172°; C8-C9-O10-H27 -170°; C8-C9-O11-C12 -63°; C9-O11-C12-C13 131°; hydrogen bond N6-H···O4 2.21 Å; hydrogen bond O16-H···O11 2.00 Å", "relative_energy_kcal_per_mol": 4.95}
{"conformer": "5", "shape": "C1-O2-C3-O4 -2°; O2-C3-C5-N6 155°; C8-C9-O10-H27 -160°; C8-C9-O11-C12 -167°; C9-O11-C12-C13 33°; C3 on C5 equatorial; O10 on C9 axial; O11 on C9 equatorial; O16 on C15 axial; F17 on C15 equatorial; hydrogen bond O16-H···O11 2.11 Å", "relative_energy_kcal_per_mol": 6.16}

**COC(=O)[C@H]1NCC[C@@H]2c3nocc3CC[C@H]2O1**

{"conformer": "1", "shape": "C1-O2-C3-O4 -2°; O2-C3-C5-N6 151°", "relative_energy_kcal_per_mol": 0.00}
{"conformer": "2", "shape": "C1-O2-C3-O4 2°; O2-C3-C5-N6 102°", "relative_energy_kcal_per_mol": 0.05}
{"conformer": "3", "shape": "C1-O2-C3-O4 0°; O2-C3-C5-N6 -67°", "relative_energy_kcal_per_mol": 0.25}
{"conformer": "4", "shape": "C1-O2-C3-O4 -1°; O2-C3-C5-N6 -166°", "relative_energy_kcal_per_mol": 0.95}